Geometry of C=CCC/N=C(\CC#N)OC, C8H12N2O, calculated (isolated molecules, Å, at the energy minimum):

23
C8H12N2O
C 1.42 0.17 -1.68
C 2.41 -1.22 0.15
H 2.74 0.83 -0.04
H 0.28 1.78 -0.79
H -0.40 1.15 -2.28
N -0.79 -0.07 -0.67
O -1.81 -0.81 1.23
H 1.96 0.79 -2.39
C 2.26 -0.05 -0.46
H -3.00 -1.42 -0.36
C -0.49 1.10 1.53
H -0.69 0.76 2.54
H 1.95 -2.12 -0.24
H -2.99 -2.44 1.11
C 0.09 0.86 -1.35
N -1.62 3.43 1.14
H 0.59 1.20 1.40
C -1.02 0.05 0.56
H 1.20 -0.78 -2.16
C -2.38 -1.85 0.43
H -1.60 -2.46 -0.02
C -1.12 2.40 1.32
H 3.02 -1.32 1.04

Rotational constants (GHz): 1.193, 0.847, 0.633